Relaxed molecules, calculated positions (Å). Atoms in the order of the SMILES, hydrogens last

15
C6H7NS
C 1.120 0.486 -3.050
C 1.359 0.871 -1.934
C 1.638 1.330 -0.577
C 0.754 0.729 0.478
C -0.226 -0.154 0.260
C -1.031 -0.681 1.345
N -1.964 -1.528 1.099
S -2.844 -2.076 2.442
H 0.916 0.148 -4.035
H 2.682 1.113 -0.334
H 1.547 2.419 -0.541
H 0.952 1.060 1.492
H -0.452 -0.507 -0.738
H -0.809 -0.327 2.355
H -3.643 -2.880 1.738

Bonds of each atom but hydrogen, with their lengths:
C1: C2 1.204, H9 1.061
C2: C1 1.204, C3 1.459
C3: C2 1.459, C4 1.502, H10 1.094, H11 1.093
C4: C3 1.502, C5 1.337, H12 1.085
C5: C4 1.337, C6 1.450, H13 1.082
C6: C5 1.450, N7 1.284, H14 1.093
N7: C6 1.284, S8 1.697
S8: N7 1.697, H15 1.334

Double bonds: C4=C5, C6=N7
Triple bond: C1#C2

SMILES: C#CC/C=C/C=N/S

26
C11H14O
C -2.165 0.343 5.324
C -1.271 0.302 4.325
C -1.601 -0.094 2.974
C -0.702 -0.154 1.969
C -1.061 -0.561 0.631
C -0.233 -0.662 -0.434
C 1.187 -0.376 -0.429
C 2.014 -0.475 -1.486
C 1.635 -0.876 -2.882
C 1.634 0.362 -3.769
C 0.402 1.224 -3.710
O 2.589 0.639 -4.459
H -3.199 0.075 5.157
H -1.881 0.641 6.322
H -0.238 0.572 4.519
H -2.635 -0.357 2.773
H 0.328 0.109 2.180
H -2.105 -0.808 0.482
H -0.673 -0.983 -1.369
H 1.626 -0.056 0.508
H 3.056 -0.215 -1.347
H 2.372 -1.568 -3.285
H 0.653 -1.345 -2.906
H 0.572 2.155 -4.240
H -0.430 0.688 -4.171
H 0.127 1.420 -2.674

Bonds of each atom but hydrogen, with their lengths:
C1: C2 1.341, H13 1.081, H14 1.080
C2: C1 1.341, C3 1.446, H15 1.085
C3: C2 1.446, C4 1.350, H16 1.086
C4: C3 1.350, C5 1.444, H17 1.084
C5: C4 1.444, C6 1.353, H18 1.083
C6: C5 1.353, C7 1.449, H19 1.082
C7: C6 1.449, C8 1.346, H20 1.083
C8: C7 1.346, C9 1.501, H21 1.083
C9: C8 1.501, C10 1.523, H22 1.088, H23 1.089
C10: C9 1.523, C11 1.505, O12 1.210
C11: C10 1.505, H24 1.085, H25 1.092, H26 1.090
O12: C10 1.210

Double bonds: C1=C2, C3=C4, C5=C6, C7=C8, C10=O12

SMILES: C=C/C=C/C=C\C=C/CC(C)=O